# Conformers, computed (gas phase, atoms numbered as in the SMILES, hydrogens last, machine-learned potential, ±0.1 kcal/mol)

## CO[C@H]1CC[C@](OC)(N(C)C#N)[C@@H]2CC[C@@H]12

conformer	shape	energy above the lowest (kcal/mol)
1	C1-O2-C3-C4 76°; C5-C6-O7-C8 -56°; C5-C6-N9-C10 165°; O2 on C3 axial; O7 on C6 equatorial; N9 on C6 axial; C14 on C13 equatorial; C15 on C16 equatorial	0.00
2	C1-O2-C3-C4 79°; C5-C6-O7-C8 82°; C5-C6-N9-C10 163°; O2 on C3 axial; O7 on C6 equatorial; N9 on C6 axial; C14 on C13 equatorial; C15 on C16 equatorial	2.27
3	C1-O2-C3-C4 158°; C5-C6-O7-C8 172°; C5-C6-N9-C10 64°	2.67
4	C1-O2-C3-C4 79°; C5-C6-O7-C8 81°; C5-C6-N9-C10 51°; O2 on C3 axial; O7 on C6 equatorial; N9 on C6 axial; C14 on C13 equatorial; C15 on C16 equatorial	2.81
5	C1-O2-C3-C4 158°; C5-C6-O7-C8 -59°; C5-C6-N9-C10 169°	2.89

## Cc1ccc2ncc(CC#Cn3ccc(S)c3)nc2c1S(N)(=O)=O

conformer	shape	energy above the lowest (kcal/mol)
1	C7-C8-C9-C10 175°; C14-C15-S16-H35 77°; C19-C20-S21-N22 -53°; C20-S21-N22-H37 84°	0.00
2	C7-C8-C9-C10 179°; C14-C15-S16-H35 -82°; C19-C20-S21-N22 -55°; C20-S21-N22-H37 -149°	0.38
3	C7-C8-C9-C10 179°; C14-C15-S16-H35 -177°; C19-C20-S21-N22 -54°; C20-S21-N22-H37 -149°	0.83
4	C7-C8-C9-C10 69°; C14-C15-S16-H35 78°; C19-C20-S21-N22 50°; C20-S21-N22-H37 74°; hydrogen bond N22-H···N18 2.12 Å	2.00
5	C7-C8-C9-C10 36°; C14-C15-S16-H35 78°; C19-C20-S21-N22 -55°; C20-S21-N22-H37 -145°	3.01

## Cc1ccc([C@H](O)/C=C/O)cc1

conformer	shape	energy above the lowest (kcal/mol)
1	C4-C5-C6-O7 9°; C5-C6-O7-H19 -170°; C5-C6-C8-C9 -126°; C8-C9-O10-H22 0°	0.00
2	C4-C5-C6-O7 -138°; C5-C6-O7-H19 56°; C5-C6-C8-C9 -5°; C8-C9-O10-H22 -1°	0.55
3	C4-C5-C6-O7 -139°; C5-C6-O7-H19 48°; C5-C6-C8-C9 -122°; C8-C9-O10-H22 1°	0.65
4	C4-C5-C6-O7 -138°; C5-C6-O7-H19 46°; C5-C6-C8-C9 -123°; C8-C9-O10-H22 1°	0.65
5	C4-C5-C6-O7 -121°; C5-C6-O7-H19 47°; C5-C6-C8-C9 120°; C8-C9-O10-H22 0°	0.86